Distorted molecules: calculated positions (Å), relaxed positions (Å), forces (eV/Å, ±0.009) and work on the way back, half of force times distance (eV); atoms in the order of the SMILES, hydrogens last

C/C=C/C=C/C=C\c1ccccc1:

atom x y z x0 y0 z0 Fx Fy Fz work
C1 2.231 4.904 0.406 2.224 4.887 0.343 -0.749 0.928 -3.022 0.090
C2 1.014 4.174 -0.234 1.081 4.128 -0.245 6.098 -2.361 4.846 0.232
C3 0.949 2.874 0.020 0.847 2.824 -0.037 -7.029 0.723 -5.200 0.489
C4 -0.260 2.085 -0.662 -0.268 2.105 -0.612 2.702 1.998 2.088 0.061
C5 -0.474 0.792 -0.407 -0.508 0.795 -0.400 -2.115 1.302 -2.185 0.030
C6 -1.597 0.141 -1.019 -1.654 0.112 -0.960 -2.054 -2.052 0.003 0.088
C7 -1.888 -1.219 -0.876 -1.952 -1.199 -0.854 -4.547 2.919 -2.193 0.151
C8 -1.197 -2.207 -0.174 -1.144 -2.249 -0.221 5.329 0.692 -2.103 0.176
C9 -1.746 -3.230 0.448 -1.788 -3.256 0.507 -4.137 -3.687 4.088 0.255
C10 -1.097 -4.239 1.202 -1.063 -4.266 1.125 2.359 1.622 -2.871 0.129
C11 0.332 -4.274 0.976 0.323 -4.301 1.011 -2.434 -4.894 5.066 0.166
C12 0.957 -3.327 0.348 0.974 -3.323 0.266 1.474 3.598 -3.886 0.179
C13 0.223 -2.321 -0.338 0.248 -2.309 -0.348 0.264 -0.639 1.463 -0.008
H14 2.862 5.313 -0.472 2.847 5.326 -0.438 -0.752 -0.549 1.417 0.026
H15 2.850 4.256 0.997 2.849 4.240 0.955 0.000 -0.114 0.384 -0.007
H16 1.835 5.772 0.916 1.869 5.710 0.965 0.362 0.177 0.540 0.014
H17 0.468 4.674 -0.856 0.396 4.679 -0.881 -3.394 2.598 -3.413 0.171
H18 1.504 2.318 0.595 1.523 2.259 0.599 3.242 -2.450 3.101 0.109
H19 -0.964 2.715 -1.206 -0.942 2.668 -1.251 0.222 -0.386 -0.218 0.016
H20 0.072 0.218 0.231 0.162 0.237 0.243 1.874 -1.224 1.568 0.082
H21 -2.422 0.752 -1.498 -2.364 0.743 -1.483 1.393 -0.652 0.400 0.046
H22 -2.999 -1.545 -1.298 -2.907 -1.525 -1.253 2.958 0.808 1.085 0.169
H23 -2.861 -3.254 0.578 -2.866 -3.235 0.594 0.942 0.203 -0.405 -0.004
H24 -1.654 -5.000 1.682 -1.580 -5.030 1.691 -0.223 -0.493 0.459 0.001
H25 0.964 -5.065 1.510 0.889 -5.089 1.486 -1.126 0.955 -0.860 0.041
H26 2.026 -3.400 0.123 2.048 -3.357 0.151 -0.378 0.125 0.341 0.003
H27 0.851 -1.706 -0.939 0.759 -1.574 -0.954 -0.283 0.849 -0.493 0.073

Sum of the work: 2.780 eV. Energy above the relaxed shape: 2.784 eV

COc1ccc(C(=O)N=[N+]=[N-])cc1:

atom x y z x0 y0 z0 Fx Fy Fz work
C1 -1.929 -2.123 2.199 -1.997 -2.173 2.247 -5.394 -1.920 2.464 0.291
O2 -1.415 -0.901 2.382 -1.421 -0.888 2.409 0.632 1.559 0.354 0.013
C3 -0.710 -0.368 1.363 -0.737 -0.380 1.360 -0.468 -0.290 1.372 0.006
C4 -0.501 -1.015 0.191 -0.567 -1.035 0.141 -0.846 -2.784 -3.001 0.131
C5 0.193 -0.375 -0.866 0.155 -0.413 -0.873 -3.931 -9.381 -0.905 0.256
C6 0.636 0.778 -0.745 0.707 0.849 -0.681 4.386 9.234 1.496 0.531
C7 1.489 1.466 -1.707 1.472 1.545 -1.730 0.641 2.616 -0.867 0.108
O8 1.976 2.598 -1.597 1.963 2.643 -1.610 -0.752 -1.584 0.429 -0.034
N9 1.666 0.762 -2.890 1.577 0.780 -2.933 -1.293 -1.786 0.368 0.034
N10 2.179 1.389 -3.791 2.220 1.392 -3.810 2.618 1.049 -2.083 0.075
N11 2.800 1.831 -4.636 2.784 1.873 -4.655 -1.153 -0.239 0.733 -0.003
C12 0.530 1.498 0.435 0.533 1.495 0.548 -1.864 -0.255 6.248 0.351
C13 -0.184 0.868 1.627 -0.181 0.889 1.559 2.812 0.357 -8.068 0.282
H14 -2.771 -2.234 1.460 -2.725 -2.177 1.435 0.848 0.632 0.246 0.034
H15 -2.474 -2.423 3.208 -2.496 -2.394 3.184 1.128 0.748 -1.827 0.020
H16 -1.292 -2.908 2.038 -1.230 -2.925 2.054 2.246 -1.642 -0.620 0.079
H17 -0.986 -2.065 -0.073 -0.987 -2.013 -0.031 1.180 2.444 0.908 0.082
H18 0.296 -0.928 -1.807 0.287 -0.916 -1.819 0.039 0.222 0.432 -0.001
H19 0.987 2.471 0.762 0.967 2.475 0.687 -0.342 -1.066 -1.438 0.055
H20 -0.310 1.356 2.473 -0.327 1.371 2.515 -0.488 2.084 3.758 0.099

Sum of the work: 2.409 eV. Energy above the relaxed shape: 2.363 eV